Distorted molecules, calculated positions (Å) and forces (meV/Å, ±9). Atoms in the order of the SMILES, hydrogens last

O=C1[C@@H](CO)CC[C@@H]1C(F)(F)F

Energy above the relaxed shape: 3710 meV

atom x y z Fx Fy Fz
O1 1.798 -0.497 -1.079 -4845 822 3137
C2 0.694 -0.188 -0.423 6537 -6235 -1842
C3 0.030 1.017 -0.519 -5699 301 -4617
C4 -0.099 1.454 -2.075 9075 -5168 3699
O5 1.416 1.784 -2.318 -4356 3212 -1228
C6 -1.375 0.682 -0.040 335 -497 3183
C7 -1.158 -0.235 1.283 -123 -2984 -8410
C8 -0.043 -1.201 0.548 2276 4796 5495
C9 0.909 -1.692 1.768 -1497 -1065 -3401
F10 0.248 -2.345 2.707 -935 -910 27
F11 1.497 -0.754 2.402 1543 2398 598
F12 1.810 -2.516 1.226 436 -272 376
H13 0.441 1.697 0.085 1719 3153 1904
H14 -0.718 2.172 -2.144 -3544 5732 -892
H15 -0.399 0.615 -2.649 -134 -781 -559
H16 1.932 1.022 -2.241 544 -2302 422
H17 -1.970 0.121 -0.696 -448 -874 -1409
H18 -1.975 1.497 0.257 -443 1357 77
H19 -2.048 -0.794 1.401 -719 -254 1137
H20 -0.790 0.397 1.930 1765 2440 4115
H21 -0.430 -2.033 0.151 -1486 -2865 -1810

CSCOC(=O)Cc1ccc(Cl)cc1

Energy above the relaxed shape: 2271 meV

atom x y z Fx Fy Fz
C1 2.068 -0.390 -1.405 -572 1614 860
S2 3.187 -0.040 -0.022 406 904 -1559
C3 2.643 -1.201 1.109 -684 -767 1922
O4 1.370 -0.890 1.709 -1807 506 -76
C5 0.248 -1.571 1.206 1497 1110 1133
O6 0.410 -2.549 0.562 -463 -1449 -1143
C7 -1.113 -0.954 1.557 5852 5006 2026
C8 -1.261 0.222 0.548 -5225 -8484 -1394
C9 -0.785 1.411 0.722 2927 4644 761
C10 -0.890 2.374 -0.257 -3502 -374 -3540
C11 -1.838 2.023 -1.441 3760 2725 2952
Cl12 -2.021 3.314 -2.645 -127 -1068 611
C13 -2.348 0.773 -1.543 -177 -1611 638
C14 -2.118 -0.225 -0.565 4091 8303 1399
H15 1.053 -0.091 -1.130 156 124 -134
H16 2.375 0.142 -2.284 252 509 -189
H17 2.042 -1.394 -1.650 179 -2153 -260
H18 2.576 -2.213 0.786 141 -662 -741
H19 3.350 -1.177 1.932 75 92 100
H20 -1.727 -1.739 1.636 -2983 -2288 -220
H21 -0.896 -0.456 2.596 -785 -1061 -1597
H22 -0.164 1.647 1.589 -231 -186 -126
H23 -0.506 3.390 -0.214 9 -392 99
H24 -2.910 0.493 -2.379 -903 -104 -1210
H25 -2.472 -1.125 -0.630 -1888 -4939 -309

CO[C@@](O)(CC(C)=O)CN(C)C

Energy above the relaxed shape: 352 meV

atom x y z Fx Fy Fz
C1 -0.422 2.120 1.936 -4 16 18
O2 -0.159 0.753 1.675 10 -40 -15
C3 0.192 0.440 0.338 -53 47 -142
O4 -0.756 0.923 -0.567 -21 1 21
C5 1.551 1.054 -0.018 5 10 19
C6 1.868 0.888 -1.492 -20 49 11
C7 1.579 2.061 -2.385 18 -9 5
O8 2.327 -0.151 -1.917 27 -49 -19
C9 0.220 -1.089 0.265 -2536 2128 -4749
N10 -1.135 -1.609 0.113 -171 9 -98
C11 -1.161 -2.795 -0.731 -10 27 0
C12 -1.767 -1.890 1.396 49 -19 23
H13 -0.944 2.155 2.889 3 -5 -5
H14 0.499 2.699 2.025 1 -2 -2
H15 -1.053 2.554 1.162 2 -4 -3
H16 -1.419 0.206 -0.596 20 12 -4
H17 2.319 0.554 0.572 -4 8 -6
H18 1.535 2.112 0.238 4 -7 -3
H19 2.201 2.906 -2.084 1 -2 -2
H20 1.783 1.802 -3.419 -1 1 -3
H21 0.539 2.355 -2.259 -22 7 5
H22 0.805 -1.369 -0.608 -45 46 -68
H23 0.663 -1.434 1.050 2766 -2202 5015
H24 -2.193 -3.114 -0.870 2 -7 -3
H25 -0.600 -3.630 -0.290 4 -9 -4
H26 -0.734 -2.564 -1.705 -2 -6 7
H27 -1.743 -1.002 2.019 -5 1 -5
H28 -2.802 -2.186 1.231 5 -1 -2
H29 -1.253 -2.705 1.927 -21 -2 8

CC(=O)[C@@H]1C=CCOO1

Energy above the relaxed shape: 2186 meV

atom x y z Fx Fy Fz
C1 -2.064 1.405 0.068 2272 3683 -1279
C2 -1.247 0.623 0.917 2667 -1254 7977
O3 -1.002 0.768 2.219 -1598 229 -5633
C4 -0.552 -0.595 0.395 -574 -3964 2408
C5 0.836 -0.895 0.981 1966 1677 -1604
C6 1.933 -0.765 0.179 -1395 -406 -861
C7 1.825 -0.454 -1.290 -5457 -2265 -692
O8 0.392 0.103 -1.529 761 812 311
O9 -0.634 -0.784 -0.957 1145 -169 -1168
H10 -2.557 2.265 0.488 260 218 709
H11 -1.291 1.797 -0.717 -1594 -694 883
H12 -2.800 0.875 -0.387 -1820 -1942 -1759
H13 -1.117 -1.595 0.854 534 2525 -1191
H14 1.071 -0.994 2.031 -817 -63 57
H15 2.941 -0.826 0.505 559 -364 740
H16 2.371 0.348 -1.627 1521 1732 -627
H17 1.665 -1.227 -2.121 1570 246 1728